# Conformers of CCCOC(=O)[C@@H](N)C(=O)OC (calculated, isolated molecules, atoms numbered as in the SMILES, hydrogens last, ±0.4 kJ/mol)

| conformer | shape | ΔE (kJ/mol) |
| --- | --- | --- |
| 1 | C1-C2-C3-O4 62°; C2-C3-O4-C5 -177°; C3-O4-C5-O6 -2°; O4-C5-C7-N8 -167°; C5-C7-N8-H21 79° | 0.00 |
| 2 | C1-C2-C3-O4 63°; C2-C3-O4-C5 -169°; C3-O4-C5-O6 -4°; O4-C5-C7-N8 143°; C5-C7-N8-H21 39° | 0.46 |
| 3 | C1-C2-C3-O4 179°; C2-C3-O4-C5 -180°; C3-O4-C5-O6 -1°; O4-C5-C7-N8 -167°; C5-C7-N8-H21 -36° | 1.60 |
| 4 | C1-C2-C3-O4 63°; C2-C3-O4-C5 -172°; C3-O4-C5-O6 -2°; O4-C5-C7-N8 -169°; C5-C7-N8-H21 60° | 3.44 |
| 5 | C1-C2-C3-O4 -58°; C2-C3-O4-C5 -81°; C3-O4-C5-O6 -3°; O4-C5-C7-N8 -171°; C5-C7-N8-H21 -56° | 3.44 |